**Bond dissociation enthalpies of COC(=O)C=CN, computed (isolated molecules, 298.15 K, ±0.4 kcal/mol)**

bond	radicals formed	bond dissociation enthalpy (kcal/mol)
C-O	methyl radical ([CH3]) + NC=CC([O])=O	88.4
N-H	COC(=O)C=C[NH] + hydrogen atom ([H])	95.4
C-H	[CH2]OC(=O)C=CN + hydrogen atom ([H])	98.5
C-O	methoxy radical (C[O]) + NC=C[C]=O	100.7
C-H	COC(=O)C=[C]N + hydrogen atom ([H])	110.1
C-N	[CH]=CC(=O)OC + amino radical ([NH2])	111.9
C-C	CO[C]=O + [CH]=CN	115.2
C-H	COC(=O)[C]=CN + hydrogen atom ([H])	116.8